Bonds broken and formed (computed, gas phase, 298.15 K, bond dissociation enthalpies in kJ/mol, ±2 kJ/mol)

COc1cc(CO)no1 + chloromethane (CCl) → ethanol (CCO) + COc1cc(Cl)no1; broken C-C in COc1cc(CO)no1 435.9, C-Cl in chloromethane (CCl) 349.7; formed C-C in ethanol (CCO) 363.9, C-Cl in COc1cc(Cl)no1 408.2; ΔH 785.6 - 772.1 = 13.5 kJ/mol